Conformers (computed, gas phase, atoms numbered as in the SMILES, hydrogens last, from a machine-learned potential, ±0.1 kcal/mol):

OCC[C@H]1[C@@H]2CCC[C@H]2CC[C@@H]1/C=N/O

conformer: shape | relative energy (kcal/mol)
- 1: H16-O1-C2-C3 73°; O1-C2-C3-C4 -57°; C2-C3-C4-C5 173°; C11-C12-C13-N14 -93°; C13-N14-O15-H36 177°; C3 on C4 equatorial; C6 on C5 equatorial; C8 on C9 equatorial; C13 on C12 equatorial; hydrogen bond O1-H···N14 2.01 Å | 0.00
- 2: H16-O1-C2-C3 175°; O1-C2-C3-C4 175°; C2-C3-C4-C5 -65°; C11-C12-C13-N14 117°; C13-N14-O15-H36 -179°; C3 on C4 equatorial; C6 on C5 equatorial; C8 on C9 equatorial; C13 on C12 equatorial | 0.60
- 3: H16-O1-C2-C3 -62°; O1-C2-C3-C4 -61°; C2-C3-C4-C5 144°; C11-C12-C13-N14 121°; C13-N14-O15-H36 179°; C3 on C4 equatorial; C6 on C5 equatorial; C8 on C9 equatorial; C13 on C12 equatorial | 0.87
- 4: H16-O1-C2-C3 -82°; O1-C2-C3-C4 92°; C2-C3-C4-C5 -173°; C11-C12-C13-N14 114°; C13-N14-O15-H36 -178°; C3 on C4 equatorial; C6 on C5 equatorial; C8 on C9 equatorial; C13 on C12 equatorial; hydrogen bond O1-H···N14 1.97 Å | 0.98
- 5: H16-O1-C2-C3 60°; O1-C2-C3-C4 59°; C2-C3-C4-C5 -79°; C11-C12-C13-N14 -104°; C13-N14-O15-H36 -180°; C3 on C4 equatorial; C6 on C5 equatorial; C8 on C9 equatorial; C13 on C12 equatorial | 2.12

OCC[C@H]1[C@H](Cl)CC[C@@H]1Sc1cnn[nH]1

- 1: H16-O1-C2-C3 -103°; O1-C2-C3-C4 53°; C2-C3-C4-C5 84°; C8-C9-S10-C11 175°; C9-S10-C11-C12 -111°; hydrogen bond N15-H···O1 1.98 Å | 0.00
- 2: H16-O1-C2-C3 -50°; O1-C2-C3-C4 -77°; C2-C3-C4-C5 -71°; C8-C9-S10-C11 89°; C9-S10-C11-C12 -119°; hydrogen bond N15-H···O1 2.01 Å | 0.36
- 3: H16-O1-C2-C3 80°; O1-C2-C3-C4 65°; C2-C3-C4-C5 83°; C8-C9-S10-C11 180°; C9-S10-C11-C12 -95° | 0.42
- 4: H16-O1-C2-C3 75°; O1-C2-C3-C4 82°; C2-C3-C4-C5 -175°; C8-C9-S10-C11 91°; C9-S10-C11-C12 -111°; hydrogen bond N15-H···O1 1.98 Å | 0.45
- 5: H16-O1-C2-C3 60°; O1-C2-C3-C4 60°; C2-C3-C4-C5 -68°; C8-C9-S10-C11 -59°; C9-S10-C11-C12 -83° | 2.20

OCC[C@H]1[C@H](Sc2cnn[nH]2)CC[C@H]1Cl

- 1: H16-O1-C2-C3 177°; O1-C2-C3-C4 -68°; C2-C3-C4-C5 154°; C4-C5-S6-C7 -58°; C5-S6-C7-C8 -102°; hydrogen bond N11-H···O1 1.94 Å | 0.00
- 2: H16-O1-C2-C3 159°; O1-C2-C3-C4 58°; C2-C3-C4-C5 71°; C4-C5-S6-C7 -58°; C5-S6-C7-C8 -98°; hydrogen bond N11-H···O1 1.92 Å | 0.31
- 3: H16-O1-C2-C3 64°; O1-C2-C3-C4 56°; C2-C3-C4-C5 73°; C4-C5-S6-C7 89°; C5-S6-C7-C8 122°; hydrogen bond N11-H···O1 1.91 Å | 4.37
- 4: H16-O1-C2-C3 -178°; O1-C2-C3-C4 -55°; C2-C3-C4-C5 -178°; C4-C5-S6-C7 175°; C5-S6-C7-C8 96° | 4.89
- 5: H16-O1-C2-C3 -174°; O1-C2-C3-C4 -174°; C2-C3-C4-C5 -180°; C4-C5-S6-C7 -63°; C5-S6-C7-C8 88° | 5.47

OCC[C@H]1[C@@H](Cl)CC[C@H]1Sc1cnn[nH]1

- 1: H16-O1-C2-C3 -172°; O1-C2-C3-C4 68°; C2-C3-C4-C5 103°; C8-C9-S10-C11 -171°; C9-S10-C11-C12 108°; hydrogen bond N15-H···O1 1.86 Å | 0.00
- 2: H16-O1-C2-C3 -62°; O1-C2-C3-C4 -47°; C2-C3-C4-C5 166°; C8-C9-S10-C11 -164°; C9-S10-C11-C12 109°; hydrogen bond N15-H···O1 1.85 Å | 1.80
- 3: H16-O1-C2-C3 -176°; O1-C2-C3-C4 60°; C2-C3-C4-C5 137°; C8-C9-S10-C11 -125°; C9-S10-C11-C12 127°; hydrogen bond N15-H···O1 1.86 Å | 2.46
- 4: H16-O1-C2-C3 173°; O1-C2-C3-C4 155°; C2-C3-C4-C5 168°; C8-C9-S10-C11 -138°; C9-S10-C11-C12 100°; hydrogen bond N15-H···O1 1.98 Å | 4.34

OCC[C@@H]1[C@H](Sc2cnn[nH]2)CC[C@H]1Cl

- 1: H16-O1-C2-C3 -175°; O1-C2-C3-C4 -55°; C2-C3-C4-C5 -57°; C4-C5-S6-C7 -174°; C5-S6-C7-C8 -80° | 0.00
- 2: H16-O1-C2-C3 -67°; O1-C2-C3-C4 -56°; C2-C3-C4-C5 -59°; C4-C5-S6-C7 -173°; C5-S6-C7-C8 -78° | 0.02
- 3: H16-O1-C2-C3 59°; O1-C2-C3-C4 56°; C2-C3-C4-C5 -78°; C4-C5-S6-C7 -73°; C5-S6-C7-C8 83° | 0.62
- 4: H16-O1-C2-C3 -173°; O1-C2-C3-C4 -54°; C2-C3-C4-C5 -57°; C4-C5-S6-C7 -75°; C5-S6-C7-C8 97° | 1.09

OCC[C@H]1[C@H]2CC[C@H]2C[C@@H](Oc2nnno2)C[C@@H]1O

- 1: H20-O1-C2-C3 178°; O1-C2-C3-C4 -76°; C2-C3-C4-C5 -82°; C9-C10-O11-C12 -78°; C10-O11-C12-N13 -2°; hydrogen bond O19-H···O1 1.92 Å | 0.00
- 2: H20-O1-C2-C3 -75°; O1-C2-C3-C4 69°; C2-C3-C4-C5 80°; C9-C10-O11-C12 -155°; C10-O11-C12-N13 1° | 0.50
- 3: H20-O1-C2-C3 -176°; O1-C2-C3-C4 -54°; C2-C3-C4-C5 176°; C9-C10-O11-C12 -154°; C10-O11-C12-N13 2° | 0.58
- 4: H20-O1-C2-C3 -68°; O1-C2-C3-C4 -52°; C2-C3-C4-C5 177°; C9-C10-O11-C12 63°; C10-O11-C12-N13 0° | 0.86
- 5: H20-O1-C2-C3 60°; O1-C2-C3-C4 -175°; C2-C3-C4-C5 175°; C9-C10-O11-C12 -154°; C10-O11-C12-N13 2° | 1.51